## Bond strengths (computed, isolated molecules, 298.15 K, ±0.5 kcal/mol)

### C#CC1CCC(C#N)C1

bond  radicals formed                          bond dissociation enthalpy (kcal/mol)
C-C   [C]#C + N#CC1C[CH]CC1                    121.4
C-C   C#CC1C[CH]CC1 + [C]#N                    117.3
C-H   [C]#CC1CCC(C#N)C1 + hydrogen atom, [H]   133.3
C-H   C#C[C]1CCC(C#N)C1 + hydrogen atom, [H]   85.4
C-H   C#CC1[CH]CC(C#N)C1 + hydrogen atom, [H]  98.1
C-H   C#CC1C[CH]C(C#N)C1 + hydrogen atom, [H]  97.9
C-H   C#CC1CC[C](C#N)C1 + hydrogen atom, [H]   88.4
C-H   C#CC1[CH]C(C#N)CC1 + hydrogen atom, [H]  99.5

### C#CC1CCC(C)C1

bond  radicals formed                         bond dissociation enthalpy (kcal/mol)
C-C   [C]#C + CC1C[CH]CC1                     121.4
C-C   C#CC1C[CH]CC1 + methyl radical, [CH3]   86.0
C-H   [C]#CC1CCC(C)C1 + hydrogen atom, [H]    132.9
C-H   C#C[C]1CCC(C)C1 + hydrogen atom, [H]    84.2
C-H   C#CC1[CH]CC(C)C1 + hydrogen atom, [H]   97.4
C-H   C#CC1C[CH]C(C)C1 + hydrogen atom, [H]   96.8
C-H   C#CC1CC[C](C)C1 + hydrogen atom, [H]    94.7
C-H   C#CC1CCC([CH2])C1 + hydrogen atom, [H]  101.4
C-H   C#CC1[CH]C(C)CC1 + hydrogen atom, [H]   97.4

### C#CC1CCC(C2CC2)C1

bond  radicals formed                            bond dissociation enthalpy (kcal/mol)
C-C   [C]#C + [CH]1CCC(C2CC2)C1                  122.1
C-C   C#CC1C[CH]CC1 + [CH]1CC1                   95.2
C-H   [C]#CC1CCC(C2CC2)C1 + hydrogen atom, [H]   133.1
C-H   C#C[C]1CCC(C2CC2)C1 + hydrogen atom, [H]   84.9
C-H   C#CC1[CH]CC(C2CC2)C1 + hydrogen atom, [H]  97.3
C-H   C#CC1C[CH]C(C2CC2)C1 + hydrogen atom, [H]  96.5
C-H   C#CC1CC[C](C2CC2)C1 + hydrogen atom, [H]   93.2
C-H   C#CC1CCC([C]2CC2)C1 + hydrogen atom, [H]   106.3
C-H   C#CC1CCC(C2[CH]C2)C1 + hydrogen atom, [H]  108.9
C-H   C#CC1[CH]C(C2CC2)CC1 + hydrogen atom, [H]  97.9

### C#CC1CCC(C=O)C1

bond  radicals formed                          bond dissociation enthalpy (kcal/mol)
C-C   [C]#C + O=CC1C[CH]CC1                    122.1
C-C   C#CC1C[CH]CC1 + formyl radical, [CH]=O   80.4
C-H   [C]#CC1CCC(C=O)C1 + hydrogen atom, [H]   133.0
C-H   C#C[C]1CCC(C=O)C1 + hydrogen atom, [H]   85.3
C-H   C#CC1[CH]CC(C=O)C1 + hydrogen atom, [H]  98.3
C-H   C#CC1C[CH]C(C=O)C1 + hydrogen atom, [H]  96.5
C-H   C#CC1CC[C](C=O)C1 + hydrogen atom, [H]   86.2
C-H   C#CC1CCC([C]=O)C1 + hydrogen atom, [H]   89.6
C-H   C#CC1[CH]C(C=O)CC1 + hydrogen atom, [H]  98.4

### C#CC1CCC(CN)C1

bond  radicals formed                           bond dissociation enthalpy (kcal/mol)
C-C   [C]#C + NCC1C[CH]CC1                      121.4
C-C   C#CC1C[CH]CC1 + [CH2]N                    78.5
C-N   C#CC1CCC([CH2])C1 + amino radical, [NH2]  85.4
C-H   [C]#CC1CCC(CN)C1 + hydrogen atom, [H]     132.9
C-H   C#C[C]1CCC(CN)C1 + hydrogen atom, [H]     84.4
C-H   C#CC1[CH]CC(CN)C1 + hydrogen atom, [H]    97.2
C-H   C#CC1C[CH]C(CN)C1 + hydrogen atom, [H]    96.7
C-H   C#CC1CC[C](CN)C1 + hydrogen atom, [H]     95.0
C-H   C#CC1CCC([CH]N)C1 + hydrogen atom, [H]    91.6
N-H   C#CC1CCC(C[NH])C1 + hydrogen atom, [H]    99.0
C-H   C#CC1[CH]C(CN)CC1 + hydrogen atom, [H]    97.3

### C#CC1CCC(Cc2ccccc2)C1

bond  radicals formed                                 bond dissociation enthalpy (kcal/mol)
C-C   [C]#C + [CH]1CCC(Cc2ccccc2)C1                   121.7
C-C   C#CC1C[CH]CC1 + benzyl radical, [CH2]c1ccccc1   74.5
C-C   C#CC1CCC([CH2])C1 + phenyl radical, [c]1ccccc1  103.4
C-H   [C]#CC1CCC(Cc2ccccc2)C1 + hydrogen atom, [H]    133.1
C-H   C#C[C]1CCC(Cc2ccccc2)C1 + hydrogen atom, [H]    84.6
C-H   C#CC1[CH]CC(Cc2ccccc2)C1 + hydrogen atom, [H]   97.7
C-H   C#CC1C[CH]C(Cc2ccccc2)C1 + hydrogen atom, [H]   97.0
C-H   C#CC1CC[C](Cc2ccccc2)C1 + hydrogen atom, [H]    94.9
C-H   C#CC1CCC([CH]c2ccccc2)C1 + hydrogen atom, [H]   88.9
C-H   C#CC1CCC(Cc2[c]cccc2)C1 + hydrogen atom, [H]    112.5
C-H   C#CC1CCC(Cc2c[c]ccc2)C1 + hydrogen atom, [H]    112.5
C-H   C#CC1CCC(Cc2cc[c]cc2)C1 + hydrogen atom, [H]    112.9
C-H   C#CC1[CH]C(Cc2ccccc2)CC1 + hydrogen atom, [H]   97.8